Reaction thermochemistry, computed (isolated molecules, 298.15 K, ±0.7 kcal/mol)

reaction: heat of reaction (kcal/mol); ΔG (kcal/mol)
- C#CCC(O)CC(=O)OC + ClCl → C#CCC(O)(Cl)CC(=O)OC + Cl: -33.5; -32.3
- CC(C)(C)CCCCC=O + C → CC(C)(C)C + CCCCC=O: 1.5; 0.6